Geometry (calculated, isolated molecules, Å, at the energy minimum)

17
C6H7NO2S
N -2.50 -2.56 -2.45
H 1.35 3.18 1.54
H 2.06 1.62 2.01
H 2.03 2.11 0.30
H 0.85 -0.73 1.44
H -0.89 -2.09 0.45
O 0.12 -0.54 -1.68
C -1.03 -1.02 0.33
C 1.50 2.15 1.24
C 1.00 -0.29 -0.66
H -1.89 -0.71 0.92
H -1.73 0.26 -1.29
C 0.25 -0.28 0.66
S -0.15 1.44 1.08
C -1.21 -0.69 -1.15
C -1.91 -1.73 -1.90
O 2.16 -0.11 -0.86
SMILES: CS[C@H]1C[C@H](C#N)OC1=O